## Heats of reaction (calculated, isolated molecules, 298.15 K, ±0.6 kcal/mol)

reaction: type; heat of reaction (kcal/mol)
NCC#CCC1CC1 + hydrogen ([H][H]) ⇌ CC(C)CC#CCN: opening of the three-membered ring with hydrogen; -38.4
NCC#CCC1CC1 + hydrogen ([H][H]) ⇌ NCC=CCC1CC1: hydrogenation of the C#C bond to C=C; -39.4
NCC#CCC1CC1 + methane (C) ⇌ aminomethylacetylene (C#CCN) + ethylcyclopropane (CCC1CC1): exchange of groups with methane; 6.3
NCC#CCC1CC1 + hydrogen ([H][H]) ⇌ CCCCC#CCN: opening of the three-membered ring with hydrogen; -36.3
NCC#CCC1CC1 + chlorine (ClCl) ⇌ NCC#CC(Cl)C1CC1 + hydrogen chloride (Cl): chlorination of a saturated carbon; -28.1
NCC#CCC1CC1 + chlorine (ClCl) ⇌ NCC#CCC1(Cl)CC1 + hydrogen chloride (Cl): chlorination of a saturated carbon; -30.1
NCC#CCC1CC1 + methane (C) ⇌ propargylcyclopropane (C#CCC1CC1) + ethylamine (CCN): exchange of groups with methane; 5.3